Bond dissociation enthalpy by substituent, computed (gas phase, 298.15 K, machine-learned potential, ±2 kJ/mol)

substituent: molecule; product; bond dissociation enthalpy (kJ/mol)
dimethylamino: CN(C)CC(=O)N(C)C[N+](=O)[O-]; [CH2]N(C)C + CN([C]=O)C[N+](=O)[O-]; 336
carboxy: CN(C[N+](=O)[O-])C(=O)CC(=O)O; CN([C]=O)C[N+](=O)[O-] + [CH2]C(=O)O; 344
methoxy: COCC(=O)N(C)C[N+](=O)[O-]; [CH2]OC + CN([C]=O)C[N+](=O)[O-]; 348
hydroxy: CN(C[N+](=O)[O-])C(=O)CO; CN([C]=O)C[N+](=O)[O-] + [CH2]O; 360
benzyl: CN(C[N+](=O)[O-])C(=O)CCc1ccccc1; CN([C]=O)C[N+](=O)[O-] + [CH2]Cc1ccccc1; 373